# Bond strengths (calculated, gas phase, 298.15 K, ±2 kJ/mol)

## CC(=O)OCCC(CF)N(C)C

{"bond": "C-C", "radicals_formed": "methyl radical, [CH3] + CN(C)C(CF)CCO[C]=O", "bond_dissociation_enthalpy_kj_per_mol": 391.3}
{"bond": "C-O", "radicals_formed": "acetyl radical, C[C]=O + CN(C)C(CF)CC[O]", "bond_dissociation_enthalpy_kj_per_mol": 418.7}
{"bond": "C-O", "radicals_formed": "CC([O])=O + [CH2]CC(CF)N(C)C", "bond_dissociation_enthalpy_kj_per_mol": 374.9}
{"bond": "C-C", "radicals_formed": "[CH2]OC(C)=O + [CH2]C(CF)N(C)C", "bond_dissociation_enthalpy_kj_per_mol": 373.7}
{"bond": "C-C", "radicals_formed": "[CH2]COC(C)=O + CN(C)[CH]CF", "bond_dissociation_enthalpy_kj_per_mol": 329.4}
{"bond": "C-C", "radicals_formed": "CC(=O)OCC[CH]N(C)C + [CH2]F", "bond_dissociation_enthalpy_kj_per_mol": 337.5}
{"bond": "C-F", "radicals_formed": "[CH2]C(CCOC(C)=O)N(C)C + fluorine atom, [F]", "bond_dissociation_enthalpy_kj_per_mol": 468.1}
{"bond": "C-N", "radicals_formed": "CC(=O)OCC[CH]CF + C[N]C", "bond_dissociation_enthalpy_kj_per_mol": 322.7}
{"bond": "C-N", "radicals_formed": "C[N]C(CF)CCOC(C)=O + methyl radical, [CH3]", "bond_dissociation_enthalpy_kj_per_mol": 321.5}
{"bond": "C-H", "radicals_formed": "[CH2]C(=O)OCCC(CF)N(C)C + hydrogen atom, [H]", "bond_dissociation_enthalpy_kj_per_mol": 410.0}
{"bond": "C-H", "radicals_formed": "CC(=O)O[CH]CC(CF)N(C)C + hydrogen atom, [H]", "bond_dissociation_enthalpy_kj_per_mol": 412.0}
{"bond": "C-H", "radicals_formed": "CC(=O)OC[CH]C(CF)N(C)C + hydrogen atom, [H]", "bond_dissociation_enthalpy_kj_per_mol": 416.3}
{"bond": "C-H", "radicals_formed": "CC(=O)OCC[C](CF)N(C)C + hydrogen atom, [H]", "bond_dissociation_enthalpy_kj_per_mol": 375.2}
{"bond": "C-H", "radicals_formed": "CC(=O)OCCC([CH]F)N(C)C + hydrogen atom, [H]", "bond_dissociation_enthalpy_kj_per_mol": 414.0}
{"bond": "C-H", "radicals_formed": "[CH2]N(C)C(CF)CCOC(C)=O + hydrogen atom, [H]", "bond_dissociation_enthalpy_kj_per_mol": 379.7}

## CC(=O)OCCC(CS)C(F)(F)F

{"bond": "C-C", "radicals_formed": "methyl radical, [CH3] + O=[C]OCCC(CS)C(F)(F)F", "bond_dissociation_enthalpy_kj_per_mol": 399.4}
{"bond": "C-O", "radicals_formed": "acetyl radical, C[C]=O + [O]CCC(CS)C(F)(F)F", "bond_dissociation_enthalpy_kj_per_mol": 422.2}
{"bond": "C-O", "radicals_formed": "CC([O])=O + [CH2]CC(CS)C(F)(F)F", "bond_dissociation_enthalpy_kj_per_mol": 376.6}
{"bond": "C-C", "radicals_formed": "[CH2]OC(C)=O + [CH2]C(CS)C(F)(F)F", "bond_dissociation_enthalpy_kj_per_mol": 378.8}
{"bond": "C-C", "radicals_formed": "[CH2]COC(C)=O + FC(F)(F)[CH]CS", "bond_dissociation_enthalpy_kj_per_mol": 379.8}
{"bond": "C-C", "radicals_formed": "CC(=O)OCC[CH]C(F)(F)F + [CH2]S", "bond_dissociation_enthalpy_kj_per_mol": 351.9}
{"bond": "C-S", "radicals_formed": "[CH2]C(CCOC(C)=O)C(F)(F)F + sulfanyl radical, [SH]", "bond_dissociation_enthalpy_kj_per_mol": 313.9}
{"bond": "C-C", "radicals_formed": "CC(=O)OCC[CH]CS + F[C](F)F", "bond_dissociation_enthalpy_kj_per_mol": 410.2}
{"bond": "C-F", "radicals_formed": "CC(=O)OCCC(CS)[C](F)F + fluorine atom, [F]", "bond_dissociation_enthalpy_kj_per_mol": 533.1}
{"bond": "C-H", "radicals_formed": "[CH2]C(=O)OCCC(CS)C(F)(F)F + hydrogen atom, [H]", "bond_dissociation_enthalpy_kj_per_mol": 417.7}
{"bond": "C-H", "radicals_formed": "CC(=O)O[CH]CC(CS)C(F)(F)F + hydrogen atom, [H]", "bond_dissociation_enthalpy_kj_per_mol": 416.1}
{"bond": "C-H", "radicals_formed": "CC(=O)OC[CH]C(CS)C(F)(F)F + hydrogen atom, [H]", "bond_dissociation_enthalpy_kj_per_mol": 419.2}
{"bond": "C-H", "radicals_formed": "CC(=O)OCC[C](CS)C(F)(F)F + hydrogen atom, [H]", "bond_dissociation_enthalpy_kj_per_mol": 410.0}
{"bond": "C-H", "radicals_formed": "CC(=O)OCCC([CH]S)C(F)(F)F + hydrogen atom, [H]", "bond_dissociation_enthalpy_kj_per_mol": 394.5}
{"bond": "S-H", "radicals_formed": "CC(=O)OCCC(C[S])C(F)(F)F + hydrogen atom, [H]", "bond_dissociation_enthalpy_kj_per_mol": 369.1}

## CC(C)(C)C(CN)CCCl

{"bond": "C-C", "radicals_formed": "methyl radical, [CH3] + C[C](C)C(CN)CCCl", "bond_dissociation_enthalpy_kj_per_mol": 348.5}
{"bond": "C-C", "radicals_formed": "tert-butyl radical, C[C](C)C + NC[CH]CCCl", "bond_dissociation_enthalpy_kj_per_mol": 340.4}
{"bond": "C-C", "radicals_formed": "CC(C)(C)[CH]CCCl + [CH2]N", "bond_dissociation_enthalpy_kj_per_mol": 325.6}
{"bond": "C-N", "radicals_formed": "[CH2]C(CCCl)C(C)(C)C + amino radical, [NH2]", "bond_dissociation_enthalpy_kj_per_mol": 349.2}
{"bond": "C-C", "radicals_formed": "CC(C)(C)[CH]CN + [CH2]CCl", "bond_dissociation_enthalpy_kj_per_mol": 358.7}
{"bond": "C-C", "radicals_formed": "[CH2]C(CN)C(C)(C)C + [CH2]Cl", "bond_dissociation_enthalpy_kj_per_mol": 364.1}
{"bond": "C-Cl", "radicals_formed": "[CH2]CC(CN)C(C)(C)C + chlorine atom, [Cl]", "bond_dissociation_enthalpy_kj_per_mol": 356.4}
{"bond": "C-H", "radicals_formed": "[CH2]C(C)(C)C(CN)CCCl + hydrogen atom, [H]", "bond_dissociation_enthalpy_kj_per_mol": 423.3}
{"bond": "C-H", "radicals_formed": "CC(C)(C)[C](CN)CCCl + hydrogen atom, [H]", "bond_dissociation_enthalpy_kj_per_mol": 402.6}
{"bond": "C-H", "radicals_formed": "CC(C)(C)C([CH]N)CCCl + hydrogen atom, [H]", "bond_dissociation_enthalpy_kj_per_mol": 374.1}
{"bond": "N-H", "radicals_formed": "CC(C)(C)C(C[NH])CCCl + hydrogen atom, [H]", "bond_dissociation_enthalpy_kj_per_mol": 416.9}
{"bond": "C-H", "radicals_formed": "CC(C)(C)C([CH]CCl)CN + hydrogen atom, [H]", "bond_dissociation_enthalpy_kj_per_mol": 402.9}
{"bond": "C-H", "radicals_formed": "CC(C)(C)C(CN)C[CH]Cl + hydrogen atom, [H]", "bond_dissociation_enthalpy_kj_per_mol": 407.1}

## CC(C)(C)CC(C#N)CCF

{"bond": "C-C", "radicals_formed": "methyl radical, [CH3] + C[C](C)CC(C#N)CCF", "bond_dissociation_enthalpy_kj_per_mol": 361.1}
{"bond": "C-C", "radicals_formed": "tert-butyl radical, C[C](C)C + [CH2]C(C#N)CCF", "bond_dissociation_enthalpy_kj_per_mol": 363.8}
{"bond": "C-C", "radicals_formed": "[CH2]C(C)(C)C + N#C[CH]CCF", "bond_dissociation_enthalpy_kj_per_mol": 342.0}
{"bond": "C-C", "radicals_formed": "CC(C)(C)C[CH]CCF + [C]#N", "bond_dissociation_enthalpy_kj_per_mol": 497.5}
{"bond": "C-C", "radicals_formed": "CC(C)(C)C[CH]C#N + [CH2]CF", "bond_dissociation_enthalpy_kj_per_mol": 338.4}
{"bond": "C-C", "radicals_formed": "[CH2]C(C#N)CC(C)(C)C + [CH2]F", "bond_dissociation_enthalpy_kj_per_mol": 392.0}
{"bond": "C-F", "radicals_formed": "[CH2]CC(C#N)CC(C)(C)C + fluorine atom, [F]", "bond_dissociation_enthalpy_kj_per_mol": 473.8}
{"bond": "C-H", "radicals_formed": "[CH2]C(C)(C)CC(C#N)CCF + hydrogen atom, [H]", "bond_dissociation_enthalpy_kj_per_mol": 426.0}
{"bond": "C-H", "radicals_formed": "CC(C)(C)[CH]C(C#N)CCF + hydrogen atom, [H]", "bond_dissociation_enthalpy_kj_per_mol": 416.4}
{"bond": "C-H", "radicals_formed": "CC(C)(C)C[C](C#N)CCF + hydrogen atom, [H]", "bond_dissociation_enthalpy_kj_per_mol": 373.8}
{"bond": "C-H", "radicals_formed": "CC(C)(C)CC(C#N)[CH]CF + hydrogen atom, [H]", "bond_dissociation_enthalpy_kj_per_mol": 426.7}
{"bond": "C-H", "radicals_formed": "CC(C)(C)CC(C#N)C[CH]F + hydrogen atom, [H]", "bond_dissociation_enthalpy_kj_per_mol": 419.9}

## CC(C)(C)CC(O)CCC1CC1

{"bond": "C-C", "radicals_formed": "methyl radical, [CH3] + C[C](C)CC(O)CCC1CC1", "bond_dissociation_enthalpy_kj_per_mol": 353.9}
{"bond": "C-C", "radicals_formed": "tert-butyl radical, C[C](C)C + [CH2]C(O)CCC1CC1", "bond_dissociation_enthalpy_kj_per_mol": 356.9}
{"bond": "C-C", "radicals_formed": "[CH2]C(C)(C)C + O[CH]CCC1CC1", "bond_dissociation_enthalpy_kj_per_mol": 354.8}
{"bond": "C-O", "radicals_formed": "CC(C)(C)C[CH]CCC1CC1 + hydroxyl radical, [OH]", "bond_dissociation_enthalpy_kj_per_mol": 394.7}
{"bond": "C-C", "radicals_formed": "CC(C)(C)C[CH]O + [CH2]CC1CC1", "bond_dissociation_enthalpy_kj_per_mol": 355.5}
{"bond": "C-C", "radicals_formed": "[CH2]C(O)CC(C)(C)C + [CH2]C1CC1", "bond_dissociation_enthalpy_kj_per_mol": 363.9}
{"bond": "C-C", "radicals_formed": "[CH2]CC(O)CC(C)(C)C + [CH]1CC1", "bond_dissociation_enthalpy_kj_per_mol": 407.9}
{"bond": "C-H", "radicals_formed": "[CH2]C(C)(C)CC(O)CCC1CC1 + hydrogen atom, [H]", "bond_dissociation_enthalpy_kj_per_mol": 422.8}
{"bond": "C-H", "radicals_formed": "CC(C)(C)[CH]C(O)CCC1CC1 + hydrogen atom, [H]", "bond_dissociation_enthalpy_kj_per_mol": 411.6}
{"bond": "C-H", "radicals_formed": "CC(C)(C)C[C](O)CCC1CC1 + hydrogen atom, [H]", "bond_dissociation_enthalpy_kj_per_mol": 389.4}
{"bond": "O-H", "radicals_formed": "CC(C)(C)CC([O])CCC1CC1 + hydrogen atom, [H]", "bond_dissociation_enthalpy_kj_per_mol": 438.5}
{"bond": "C-H", "radicals_formed": "CC(C)(C)CC(O)[CH]CC1CC1 + hydrogen atom, [H]", "bond_dissociation_enthalpy_kj_per_mol": 416.2}
{"bond": "C-H", "radicals_formed": "CC(C)(C)CC(O)C[CH]C1CC1 + hydrogen atom, [H]", "bond_dissociation_enthalpy_kj_per_mol": 402.1}
{"bond": "C-H", "radicals_formed": "CC(C)(C)CC(O)CC[C]1CC1 + hydrogen atom, [H]", "bond_dissociation_enthalpy_kj_per_mol": 443.9}
{"bond": "C-H", "radicals_formed": "CC(C)(C)CC(O)CCC1[CH]C1 + hydrogen atom, [H]", "bond_dissociation_enthalpy_kj_per_mol": 454.6}

## CC(C)(C)CCC(C#N)CC(=O)O

{"bond": "C-C", "radicals_formed": "methyl radical, [CH3] + C[C](C)CCC(C#N)CC(=O)O", "bond_dissociation_enthalpy_kj_per_mol": 364.4}
{"bond": "C-C", "radicals_formed": "tert-butyl radical, C[C](C)C + [CH2]CC(C#N)CC(=O)O", "bond_dissociation_enthalpy_kj_per_mol": 361.9}
{"bond": "C-C", "radicals_formed": "[CH2]C(C)(C)C + [CH2]C(C#N)CC(=O)O", "bond_dissociation_enthalpy_kj_per_mol": 381.8}
{"bond": "C-C", "radicals_formed": "[CH2]CC(C)(C)C + N#C[CH]CC(=O)O", "bond_dissociation_enthalpy_kj_per_mol": 344.7}
{"bond": "C-C", "radicals_formed": "CC(C)(C)CC[CH]CC(=O)O + [C]#N", "bond_dissociation_enthalpy_kj_per_mol": 502.9}
{"bond": "C-C", "radicals_formed": "CC(C)(C)CC[CH]C#N + [CH2]C(=O)O", "bond_dissociation_enthalpy_kj_per_mol": 326.6}
{"bond": "C-C", "radicals_formed": "[CH2]C(C#N)CCC(C)(C)C + O=[C]O", "bond_dissociation_enthalpy_kj_per_mol": 392.2}
{"bond": "C-O", "radicals_formed": "CC(C)(C)CCC(C#N)C[C]=O + hydroxyl radical, [OH]", "bond_dissociation_enthalpy_kj_per_mol": 460.3}
{"bond": "C-H", "radicals_formed": "[CH2]C(C)(C)CCC(C#N)CC(=O)O + hydrogen atom, [H]", "bond_dissociation_enthalpy_kj_per_mol": 427.1}
{"bond": "C-H", "radicals_formed": "CC(C)(C)[CH]CC(C#N)CC(=O)O + hydrogen atom, [H]", "bond_dissociation_enthalpy_kj_per_mol": 413.7}
{"bond": "C-H", "radicals_formed": "CC(C)(C)C[CH]C(C#N)CC(=O)O + hydrogen atom, [H]", "bond_dissociation_enthalpy_kj_per_mol": 417.6}
{"bond": "C-H", "radicals_formed": "CC(C)(C)CC[C](C#N)CC(=O)O + hydrogen atom, [H]", "bond_dissociation_enthalpy_kj_per_mol": 386.1}
{"bond": "C-H", "radicals_formed": "CC(C)(C)CCC(C#N)[CH]C(=O)O + hydrogen atom, [H]", "bond_dissociation_enthalpy_kj_per_mol": 400.4}
{"bond": "O-H", "radicals_formed": "CC(C)(C)CCC(C#N)CC([O])=O + hydrogen atom, [H]", "bond_dissociation_enthalpy_kj_per_mol": 464.3}